# Tautomers (calculated, gas phase, 298.15 K, ±0.5 kcal/mol)

tautomer A	tautomer B	ΔH (A to B) (kcal/mol)	ΔG (A to B) (kcal/mol)	B at equilibrium (%)
CSc1nc(C(=O)O)c[nH]1	CSC1=NC(=C(O)O)C=N1	22.6	22.8	<1
CSc1nc(C(=O)O)c[nH]1	CSC1=NC(C(=O)O)C=N1	17.8	17.9	<1
CSc1nc(C(=O)O)c[nH]1	CSc1ncc(C(=O)O)[nH]1	-1.3	-1.4	91
CC#Cc1cc(S)no1	CC#Cc1cc(=S)[nH]o1	9.6	9.9	<1
C=CC1CCN(NC(C)=O)C1	C=CC1CCN(NC(=C)O)C1	22.1	22.8	<1
C=CC1CCN(NC(C)=O)C1	C=CC1CCN(N=C(C)O)C1	4.2	4.5	<1